Reaction energies, calculated (gas phase, 298.15 K, from a machine-learned potential, ±3 kJ/mol)

{"reaction": "CP(C)(=O)c1cccc(CCl)c1Cl + hydrogen chloride (Cl) ⇌ CP(C)(=O)c1cccc(CCl)c1 + chlorine (ClCl)", "type": "reverse of the chlorination of the aromatic ring", "delta_h_kj_per_mol": 118.2, "gibbs_energy_of_reaction_kj_per_mol": 114.3}
{"reaction": "CP(=O)(CCl)c1cccc(CCl)c1 + hydrogen chloride (Cl) ⇌ CP(C)(=O)c1cccc(CCl)c1 + chlorine (ClCl)", "type": "reverse of the chlorination of a saturated carbon", "delta_h_kj_per_mol": 101.9, "gibbs_energy_of_reaction_kj_per_mol": 98.7}
{"reaction": "CP(C)(=O)c1cc(CCl)ccc1Cl + hydrogen chloride (Cl) ⇌ CP(C)(=O)c1cccc(CCl)c1 + chlorine (ClCl)", "type": "reverse of the chlorination of the aromatic ring", "delta_h_kj_per_mol": 120.2, "gibbs_energy_of_reaction_kj_per_mol": 117.1}
{"reaction": "CP(C)(=O)c1cccc(CO)c1 + hydrogen chloride (Cl) ⇌ CP(C)(=O)c1cccc(CCl)c1 + water (O)", "type": "reverse of the exchange of chlorine for hydroxyl", "delta_h_kj_per_mol": -23.5, "gibbs_energy_of_reaction_kj_per_mol": -24.8}
{"reaction": "CP(C)(=O)c1cc(CCl)cc([N+](=O)[O-])c1 + water (O) ⇌ CP(C)(=O)c1cccc(CCl)c1 + nitric acid (O[N+](=O)[O-])", "type": "reverse of the nitration of the aromatic ring with nitric acid", "delta_h_kj_per_mol": 123.3, "gibbs_energy_of_reaction_kj_per_mol": 117.2}
{"reaction": "chloromethane (CCl) + Cc1cccc(P(C)(C)=O)c1 ⇌ CP(C)(=O)c1cccc(CCl)c1 + methane (C)", "type": "reverse of the exchange of groups with methane", "delta_h_kj_per_mol": -11.4, "gibbs_energy_of_reaction_kj_per_mol": -3.2}
{"reaction": "CP(C)(=O)c1cccc(C(Cl)Cl)c1 + hydrogen chloride (Cl) ⇌ CP(C)(=O)c1cccc(CCl)c1 + chlorine (ClCl)", "type": "reverse of the chlorination of a saturated carbon", "delta_h_kj_per_mol": 109.7, "gibbs_energy_of_reaction_kj_per_mol": 106.5}
{"reaction": "CP(C)(=O)c1cccc(CCl)c1[N+](=O)[O-] + water (O) ⇌ CP(C)(=O)c1cccc(CCl)c1 + nitric acid (O[N+](=O)[O-])", "type": "reverse of the nitration of the aromatic ring with nitric acid", "delta_h_kj_per_mol": 103.0, "gibbs_energy_of_reaction_kj_per_mol": 94.7}
{"reaction": "CP(C)(=O)c1ccc(Cl)c(Cc2ccccc2)c1 + hydrogen chloride (Cl) ⇌ CP(C)(=O)c1cccc(Cc2ccccc2)c1 + chlorine (ClCl)", "type": "reverse of the chlorination of the aromatic ring", "delta_h_kj_per_mol": 126.6, "gibbs_energy_of_reaction_kj_per_mol": 123.9}
{"reaction": "CP(C)(=O)c1cccc(Cc2ccccc2[N+](=O)[O-])c1 + water (O) ⇌ CP(C)(=O)c1cccc(Cc2ccccc2)c1 + nitric acid (O[N+](=O)[O-])", "type": "reverse of the nitration of the aromatic ring with nitric acid", "delta_h_kj_per_mol": 122.3, "gibbs_energy_of_reaction_kj_per_mol": 113.1}
{"reaction": "CP(=O)(CCl)c1cccc(Cc2ccccc2)c1 + hydrogen chloride (Cl) ⇌ CP(C)(=O)c1cccc(Cc2ccccc2)c1 + chlorine (ClCl)", "type": "reverse of the chlorination of a saturated carbon", "delta_h_kj_per_mol": 101.8, "gibbs_energy_of_reaction_kj_per_mol": 98.0}
{"reaction": "CP(C)(=O)c1cccc(C(Cl)c2ccccc2)c1 + hydrogen chloride (Cl) ⇌ CP(C)(=O)c1cccc(Cc2ccccc2)c1 + chlorine (ClCl)", "type": "reverse of the chlorination of a saturated carbon", "delta_h_kj_per_mol": 116.7, "gibbs_energy_of_reaction_kj_per_mol": 113.5}
{"reaction": "Cc1cccc(P(C)(C)=O)c1 + toluene (Cc1ccccc1) ⇌ CP(C)(=O)c1cccc(Cc2ccccc2)c1 + methane (C)", "type": "reverse of the exchange of groups with methane", "delta_h_kj_per_mol": -12.6, "gibbs_energy_of_reaction_kj_per_mol": 4.6}
{"reaction": "CP(C)(=O)c1cc(Cl)cc(Cc2ccccc2)c1 + hydrogen chloride (Cl) ⇌ CP(C)(=O)c1cccc(Cc2ccccc2)c1 + chlorine (ClCl)", "type": "reverse of the chlorination of the aromatic ring", "delta_h_kj_per_mol": 122.4, "gibbs_energy_of_reaction_kj_per_mol": 119.5}
{"reaction": "CP(C)(=O)c1cccc(Cc2ccc([N+](=O)[O-])cc2)c1 + water (O) ⇌ CP(C)(=O)c1cccc(Cc2ccccc2)c1 + nitric acid (O[N+](=O)[O-])", "type": "reverse of the nitration of the aromatic ring with nitric acid", "delta_h_kj_per_mol": 127.8, "gibbs_energy_of_reaction_kj_per_mol": 120.4}
{"reaction": "CP(=O)(CCl)c1cccc(Cl)c1 + hydrogen chloride (Cl) ⇌ CP(C)(=O)c1cccc(Cl)c1 + chlorine (ClCl)", "type": "reverse of the chlorination of a saturated carbon", "delta_h_kj_per_mol": 101.0, "gibbs_energy_of_reaction_kj_per_mol": 98.0}
{"reaction": "CP(C)(=O)c1cc(Cl)cc([N+](=O)[O-])c1 + water (O) ⇌ CP(C)(=O)c1cccc(Cl)c1 + nitric acid (O[N+](=O)[O-])", "type": "reverse of the nitration of the aromatic ring with nitric acid", "delta_h_kj_per_mol": 119.2, "gibbs_energy_of_reaction_kj_per_mol": 113.1}
{"reaction": "CP(C)(=O)c1cc(Cl)cc(Cl)c1 + hydrogen chloride (Cl) ⇌ CP(C)(=O)c1cccc(Cl)c1 + chlorine (ClCl)", "type": "reverse of the chlorination of the aromatic ring", "delta_h_kj_per_mol": 118.4, "gibbs_energy_of_reaction_kj_per_mol": 116.1}
{"reaction": "CP(C)(=O)c1ccc(Cl)c(Cl)c1 + hydrogen chloride (Cl) ⇌ CP(C)(=O)c1cccc(Cl)c1 + chlorine (ClCl)", "type": "reverse of the chlorination of the aromatic ring", "delta_h_kj_per_mol": 113.5, "gibbs_energy_of_reaction_kj_per_mol": 110.9}
{"reaction": "CP(C)(=O)c1cccc(Cl)c1[N+](=O)[O-] + water (O) ⇌ CP(C)(=O)c1cccc(Cl)c1 + nitric acid (O[N+](=O)[O-])", "type": "reverse of the nitration of the aromatic ring with nitric acid", "delta_h_kj_per_mol": 92.8, "gibbs_energy_of_reaction_kj_per_mol": 85.8}
{"reaction": "CP(=O)(CCl)c1cccc(F)c1 + hydrogen chloride (Cl) ⇌ CP(C)(=O)c1cccc(F)c1 + chlorine (ClCl)", "type": "reverse of the chlorination of a saturated carbon", "delta_h_kj_per_mol": 101.1, "gibbs_energy_of_reaction_kj_per_mol": 98.1}
{"reaction": "CP(C)(=O)c1cc(F)ccc1Cl + hydrogen chloride (Cl) ⇌ CP(C)(=O)c1cccc(F)c1 + chlorine (ClCl)", "type": "reverse of the chlorination of the aromatic ring", "delta_h_kj_per_mol": 117.4, "gibbs_energy_of_reaction_kj_per_mol": 114.4}
{"reaction": "CP(C)(=O)c1cc(F)cc([N+](=O)[O-])c1 + water (O) ⇌ CP(C)(=O)c1cccc(F)c1 + nitric acid (O[N+](=O)[O-])", "type": "reverse of the nitration of the aromatic ring with nitric acid", "delta_h_kj_per_mol": 120.3, "gibbs_energy_of_reaction_kj_per_mol": 114.3}
{"reaction": "CP(C)(=O)c1cc(F)ccc1[N+](=O)[O-] + water (O) ⇌ CP(C)(=O)c1cccc(F)c1 + nitric acid (O[N+](=O)[O-])", "type": "reverse of the nitration of the aromatic ring with nitric acid", "delta_h_kj_per_mol": 110.1, "gibbs_energy_of_reaction_kj_per_mol": 102.9}
{"reaction": "CP(C)(=O)c1cccc(F)c1Cl + hydrogen chloride (Cl) ⇌ CP(C)(=O)c1cccc(F)c1 + chlorine (ClCl)", "type": "reverse of the chlorination of the aromatic ring", "delta_h_kj_per_mol": 109.8, "gibbs_energy_of_reaction_kj_per_mol": 106.7}